# Computed conformers (isolated molecules, atoms numbered as in the SMILES, hydrogens last, ±0.4 kJ/mol)

## c1cnc(NCc2ccc3ncsc3c2)cn1

conformer: shape | ΔE (kJ/mol)
- 1: N3-C4-N5-C6 -17°; C4-N5-C6-C7 -79°; N5-C6-C7-C8 -91° | 0.0
- 2: N3-C4-N5-C6 -16°; C4-N5-C6-C7 -87°; N5-C6-C7-C8 75° | 1.1
- 3: N3-C4-N5-C6 -17°; C4-N5-C6-C7 -82°; N5-C6-C7-C8 84° | 1.3
- 4: N3-C4-N5-C6 -13°; C4-N5-C6-C7 -92°; N5-C6-C7-C8 61° | 1.4
- 5: N3-C4-N5-C6 -15°; C4-N5-C6-C7 -177°; N5-C6-C7-C8 -65° | 1.5

## c1cnc(NCc2ccnc3nocc23)nc1

- 1: N3-C4-N5-C6 3°; C4-N5-C6-C7 -110°; N5-C6-C7-C8 -115° | 0.0
- 2: N3-C4-N5-C6 11°; C4-N5-C6-C7 62°; N5-C6-C7-C8 -157° | 2.4
- 3: N3-C4-N5-C6 -15°; C4-N5-C6-C7 -72°; N5-C6-C7-C8 109° | 5.9
- 4: N3-C4-N5-C6 165°; C4-N5-C6-C7 -74°; N5-C6-C7-C8 103° | 6.0
- 5: N3-C4-N5-C6 -15°; C4-N5-C6-C7 -67°; N5-C6-C7-C8 119° | 6.1

## c1cnc(Nc2scc3nccnc23)nn1

- 1: N3-C4-N5-C6 180°; C4-N5-C6-S7 0° | 0.0
- 2: N3-C4-N5-C6 -16°; C4-N5-C6-S7 111° | 20.6
- 3: N3-C4-N5-C6 165°; C4-N5-C6-S7 108° | 22.1

## c1cnc(O[C@H]2C[C@H]3[C@H]4CNCC[C@H]4[C@@H]3O2)nn1

- 1: N3-C4-O5-C6 172°; C4-O5-C6-C7 168° | 0.0
- 2: N3-C4-O5-C6 -8°; C4-O5-C6-C7 168° | 1.0
- 3: N3-C4-O5-C6 179°; C4-O5-C6-C7 77° | 1.6
- 4: N3-C4-O5-C6 0°; C4-O5-C6-C7 77° | 6.8
- 5: N3-C4-O5-C6 -174°; C4-O5-C6-C7 -67° | 8.5

## c1cnc(O[C@H]2C[C@H]3[C@H]4CNCC[C@@H]4[C@@H]3O2)nn1

- 1: N3-C4-O5-C6 -10°; C4-O5-C6-C7 169° | 0.0
- 2: N3-C4-O5-C6 174°; C4-O5-C6-C7 167° | 0.5
- 3: N3-C4-O5-C6 179°; C4-O5-C6-C7 76° | 0.8
- 4: N3-C4-O5-C6 -10°; C4-O5-C6-C7 169° | 1.6
- 5: N3-C4-O5-C6 178°; C4-O5-C6-C7 76° | 2.3

## c1cnc(OC[C@]23CCNC[C@@H]2CCSC3)cn1

- 1: N3-C4-O5-C6 -2°; C4-O5-C6-C7 -178°; O5-C6-C7-C8 -58°; C6 on C7 axial; C16 on C7 equatorial; C13 on C12 equatorial; C6 on C7 axial; C8 on C7 equatorial; C11 on C12 equatorial | 0.0
- 2: N3-C4-O5-C6 1°; C4-O5-C6-C7 -180°; O5-C6-C7-C8 68°; C6 on C7 axial; C16 on C7 equatorial; C13 on C12 equatorial; C6 on C7 axial; C8 on C7 equatorial; C11 on C12 equatorial | 11.0
- 3: N3-C4-O5-C6 -1°; C4-O5-C6-C7 -178°; O5-C6-C7-C8 -64° | 18.5
- 4: N3-C4-O5-C6 3°; C4-O5-C6-C7 179°; O5-C6-C7-C8 164°; C6 on C7 axial; C16 on C7 equatorial; C13 on C12 equatorial; C6 on C7 axial; C8 on C7 equatorial; C11 on C12 equatorial | 20.6